Electron affinities of radicals (computed, isolated molecules, 298.15 K, from a machine-learned potential, ±2 kJ/mol)

radical: anion, electron affinity (kJ/mol)
[C]#CCC(N)=S: [C-]#CCC(N)=S, 356.2
C#CCC([NH])=S: C#CCC([NH-])=S, 283.2
[CH2]C(=O)NCOC(=O)C(O)c1ccccc1: [CH2-]C(=O)NCOC(=O)C(O)c1ccccc1, 200.3
CC(=O)[N]COC(=O)C(O)c1ccccc1: CC(=O)[N-]COC(=O)C(O)c1ccccc1, 327.5
CC(=O)NCOC(=O)[C](O)c1ccccc1: CC(=O)NCOC(=O)[C-](O)c1ccccc1, 185.4
CC(=O)NCOC(=O)C([O])c1ccccc1: CC(=O)NCOC(=O)C([O-])c1ccccc1, 272.8
[CH2]C(=O)OC=CC1CC1P(C)C: [CH2-]C(=O)OC=CC1CC1P(C)C, 220.7
CC(C)c1coc(C([O])=O)n1: CC(C)c1coc(C(=O)[O-])n1, 372.4
CCC[N]S(=O)(=O)c1cccc(C=O)c1: CCC[N-]S(=O)(=O)c1cccc(C=O)c1, 325.5
O=Cc1cnc([S])nc1: O=Cc1cnc([S-])nc1, 319.7